Electron affinities of radicals (calculated, isolated molecules, 298.15 K, ±0.5 kcal/mol):

radical                                anion                                 electron affinity (kcal/mol)
[O]C(=O)c1ccc(O)[nH]1                  O=C([O-])c1ccc(O)[nH]1                81.7
[O]c1ccc(C(=O)O)[nH]1                  O=C(O)c1ccc([O-])[nH]1                53.5
O=C(O)C1=CC=C(O)[N]1                   O=C(O)c1ccc(O)[n-]1                   63.0
[O]C(=O)c1ccc([N+](=O)[O-])[nH]1       O=C([O-])c1ccc([N+](=O)[O-])[nH]1     100.7
O=C(O)C1=CC=C([N+](=O)[O-])[N]1        O=C(O)c1ccc([N+](=O)[O-])[n-]1        90.7
O=[N+]([O-])C1=CC=C(Cl)[N]1            O=[N+]([O-])c1ccc(Cl)[n-]1            81.9
O=[N+]([O-])C1=CC=C([N+](=O)[O-])[N]1  O=[N+]([O-])c1ccc([N+](=O)[O-])[n-]1  100.5
[O]Cc1ccc(C(F)(F)F)[nH]1               [O-]Cc1ccc(C(F)(F)F)[nH]1             63.6
OCC1=CC=C(C(F)(F)F)[N]1                OCc1ccc(C(F)(F)F)[n-]1                71.4
[O]Cc1ccc(C2CC2)[nH]1                  [O-]Cc1ccc(C2CC2)[nH]1                53.5
OCC1=CC=C(C2CC2)[N]1                   OCc1ccc(C2CC2)[n-]1                   52.0
[O]Cc1ccc(O)[nH]1                      [O-]Cc1ccc(O)[nH]1                    52.6
[O]c1ccc(CO)[nH]1                      [O-]c1ccc(CO)[nH]1                    38.6
OCC1=CC=C(O)[N]1                       OCc1ccc(O)[n-]1                       46.3
[O]c1ccc(Cc2ccccc2)[nH]1               [O-]c1ccc(Cc2ccccc2)[nH]1             34.0
OC1=CC=C(Cc2ccccc2)[N]1                Oc1ccc(Cc2ccccc2)[n-]1                43.7
[O]c1ccc(F)[nH]1                       [O-]c1ccc(F)[nH]1                     33.9
OC1=CC=C(F)[N]1                        Oc1ccc(F)[n-]1                        43.2
[O]c1ccc(O)[nH]1                       [O-]c1ccc(O)[nH]1                     27.1
OC1=CC=C(O)[N]1                        Oc1ccc(O)[n-]1                        34.1
[O]c1ccc(S)[nH]1                       [O-]c1ccc(S)[nH]1                     40.9
Oc1ccc([S])[nH]1                       Oc1ccc([S-])[nH]1                     39.7
OC1=CC=C(S)[N]1                        Oc1ccc(S)[n-]1                        44.3
[S]c1ccc(Cc2ccccc2)[nH]1               [S-]c1ccc(Cc2ccccc2)[nH]1             44.5
SC1=CC=C(Cc2ccccc2)[N]1                Sc1ccc(Cc2ccccc2)[n-]1                51.6